Reaction thermochemistry (computed, isolated molecules, 298.15 K, ±0.7 kcal/mol)

reaction: heat of reaction (kcal/mol) | Gibbs energy of reaction (kcal/mol)
- O=C(CCl)c1cc(C(=O)O)[nH]n1 + Cl -> CC(=O)c1cc(C(=O)O)[nH]n1 + ClCl: 23.4 | 22.5